## Conformers (computed, isolated molecules, atoms numbered as in the SMILES, hydrogens last, from a machine-learned potential, ±0.004 eV)

### COc1ccc(OC)c(C#N)n1

| conformer | shape | ΔE (eV) |
| --- | --- | --- |
| 1 | C1-O2-C3-C4 180°; C5-C6-O7-C8 1° | 0.000 |
| 2 | C1-O2-C3-C4 -179°; C5-C6-O7-C8 -100° | 0.059 |
| 3 | C1-O2-C3-C4 0°; C5-C6-O7-C8 0° | 0.197 |
| 4 | C1-O2-C3-C4 0°; C5-C6-O7-C8 103° | 0.264 |

### COc1ccc(OC)c(O)c1

| conformer | shape | ΔE (eV) |
| --- | --- | --- |
| 1 | C1-O2-C3-C4 0°; C5-C6-O7-C8 0°; C6-C9-O10-H20 0° | 0.000 |
| 2 | C1-O2-C3-C4 179°; C5-C6-O7-C8 -1°; C6-C9-O10-H20 0° | 0.008 |
| 3 | C1-O2-C3-C4 -1°; C5-C6-O7-C8 -1°; C6-C9-O10-H20 -180° | 0.190 |

### COc1ccc(OC[C@@H]2C[C@H]3C[C@@]3(O)[C@@H]2CO)c(C)n1

| conformer | shape | ΔE (eV) |
| --- | --- | --- |
| 1 | C1-O2-C3-C4 180°; C5-C6-O7-C8 19°; C6-O7-C8-C9 69°; O7-C8-C9-C10 179°; C12-C13-O14-H34 74° | 0.000 |
| 2 | C1-O2-C3-C4 -180°; C5-C6-O7-C8 0°; C6-O7-C8-C9 177°; O7-C8-C9-C10 -65°; C12-C13-O14-H34 70° | 0.008 |
| 3 | C1-O2-C3-C4 -180°; C5-C6-O7-C8 -3°; C6-O7-C8-C9 -179°; O7-C8-C9-C10 -179°; C12-C13-O14-H34 63°; hydrogen bond O17-H···O14 2.01 Å | 0.016 |
| 4 | C1-O2-C3-C4 180°; C5-C6-O7-C8 -6°; C6-O7-C8-C9 -176°; O7-C8-C9-C10 -177°; C12-C13-O14-H34 63° | 0.060 |